A relaxed molecule: calculated positions (Å); atoms in the order of the SMILES, hydrogens last

{"atoms": ["C", "C", "C", "C", "C", "C", "O", "C", "H", "H", "H", "H", "H", "H", "H", "H", "H", "H"],
 "positions": [[-0.901, -1.946, -0.054], [-0.168, -1.202, -0.883], [-0.335, -1.245, -2.372], [0.877, -0.252, -0.383], [1.163, -0.092, 1.115], [0.528, 0.865, 0.516], [-0.101, 2.029, 0.528], [-0.183, 2.586, 1.842], [-1.664, -2.616, -0.425], [-0.756, -1.893, 1.017], [0.601, -1.532, -2.855], [-1.106, -1.954, -2.666], [-0.601, -0.259, -2.756], [1.7, -0.108, -1.084], [1.578, -0.573, 1.978], [-0.705, 3.532, 1.742], [-0.739, 1.916, 2.496], [0.816, 2.747, 2.244]]}

Bonds of each atom but hydrogen, with their lengths:
C1: C2 1.333, H9 1.081, H10 1.082
C2: C1 1.333, C3 1.499, C4 1.498
C3: C2 1.499, H11 1.092, H12 1.088, H13 1.091
C4: C2 1.498, C5 1.533, C6 1.476, H14 1.091
C5: C4 1.533, C6 1.295, H15 1.072
C6: C4 1.476, C5 1.295, O7 1.323
O7: C6 1.323, C8 1.430
C8: O7 1.430, H16 1.085, H17 1.089, H18 1.089

Double bonds: C1=C2, C5=C6

SMILES: C=C(C)[C@@H]1C=C1OC